Bond lengths and angles (computed, isolated molecules, atoms numbered as in the SMILES, hydrogens last)

**CC(C)n1nc2ccccc2c1NO**

bond	length (Å)
C1-C2	1.521
C2-C3	1.519
C2-N4	1.461
N4:N5	1.338
N5:C6	1.348
C6:C7	1.414
C7:C8	1.370
C8:C9	1.425
C9:C10	1.370
C10:C11	1.414
C11:C12	1.397
C12-N13	1.401
N13-O14	1.455
C12:N4	1.352
C11:C6	1.420
C1-H15	1.089
C1-H16	1.089
C1-H17	1.089
C2-H18	1.089
C3-H19	1.089
C3-H20	1.088
C3-H21	1.088
C7-H22	1.080
C8-H23	1.081
C9-H24	1.081
C10-H25	1.082
N13-H26	1.013
O14-H27	0.961

angle	value (degrees)
C1-C2-C3	112.5
C1-C2-N4	109.5
C3-C2-N4	109.9
C2-N4-N5	119.5
C2-N4-C12	126.5
N5-N4-C12	113.9
N4-N5-C6	104.2
N5-C6-C7	127.7
N5-C6-C11	111.7
C7-C6-C11	120.6
C6-C7-C8	117.6
C7-C8-C9	121.9
C8-C9-C10	121.5
C9-C10-C11	117.7

**CS(=O)(=O)[C@@H]1C[C@H]1c1ccc([N+](=O)[O-])cc1**

bond	length (Å)
C1-S2	1.765
S2=O3	1.431
S2=O4	1.435
S2-C5	1.754
C5-C6	1.497
C6-C7	1.503
C7-C8	1.482
C8:C9	1.396
C9:C10	1.388
C10:C11	1.385
C11-N12	1.467
N12=O13	1.222
N12-O14	1.222
C11:C15	1.387
C15:C16	1.386
C7-C5	1.512
C16:C8	1.398
C1-H17	1.087
C1-H18	1.086
C1-H19	1.087
C5-H20	1.081
C6-H21	1.079
C6-H22	1.079
C7-H23	1.082
C9-H24	1.081
C10-H25	1.078
C15-H26	1.078
C16-H27	1.082

angle	value (degrees)
C1-S2-O3	108.1
C1-S2-O4	108.1
C1-S2-C5	103.3
O3-S2-O4	120.4
O3-S2-C5	108.3
O4-S2-C5	107.4
S2-C5-C6	116.9
S2-C5-C7	118.3
C6-C5-C7	59.9
C5-C6-C7	60.5
C6-C7-C8	121.7
C6-C7-C5	59.5
C8-C7-C5	119.5
C7-C8-C9	119.2

**CN(C)[C@@]1(C(F)(F)F)CCCOCC1**

bond	length (Å)
C1-N2	1.456
N2-C3	1.457
N2-C4	1.463
C4-C5	1.541
C5-F6	1.341
C5-F7	1.341
C5-F8	1.340
C4-C9	1.547
C9-C10	1.529
C10-C11	1.527
C11-O12	1.415
O12-C13	1.416
C13-C14	1.521
C14-C4	1.536
C1-H15	1.085
C1-H16	1.090
C1-H17	1.096
C3-H18	1.085
C3-H19	1.090
C3-H20	1.095
C9-H21	1.090
C9-H22	1.089
C10-H23	1.089
C10-H24	1.092
C11-H25	1.096
C11-H26	1.089
C13-H27	1.090
C13-H28	1.093
C14-H29	1.088
C14-H30	1.090

angle	value (degrees)
C1-N2-C3	108.9
C1-N2-C4	118.4
C3-N2-C4	117.7
N2-C4-C5	112.6
N2-C4-C9	110.4
N2-C4-C14	110.4
C5-C4-C9	106.9
C5-C4-C14	106.8
C9-C4-C14	109.7
C4-C5-F6	112.2
C4-C5-F7	112.0
C4-C5-F8	112.3
F6-C5-F7	106.6
F6-C5-F8	106.6

**C1CC[C@@H]2N[C@@H]2[C@@H]2CCC[C@@H]2C1**

bond	length (Å)
C1-C2	1.529
C2-C3	1.527
C3-C4	1.503
C4-N5	1.472
N5-C6	1.473
C6-C7	1.505
C7-C8	1.528
C8-C9	1.528
C9-C10	1.538
C10-C11	1.551
C11-C12	1.535
C12-C1	1.542
C6-C4	1.482
C11-C7	1.549
C1-H13	1.092
C1-H14	1.092
C2-H15	1.095
C2-H16	1.092
C3-H17	1.093
C3-H18	1.088
C4-H19	1.087
N5-H20	1.012
C6-H21	1.087
C7-H22	1.097
C8-H23	1.088
C8-H24	1.088
C9-H25	1.089
C9-H26	1.092
C10-H27	1.091
C10-H28	1.089
C11-H29	1.092
C12-H30	1.093
C12-H31	1.093

angle	value (degrees)
C2-C1-C12	116.5
C1-C2-C3	115.7
C2-C3-C4	113.6
C3-C4-N5	118.0
C3-C4-C6	126.7
N5-C4-C6	59.8
C4-N5-C6	60.4
N5-C6-C7	119.2
N5-C6-C4	59.8
C7-C6-C4	128.4
C6-C7-C8	120.4
C6-C7-C11	114.5
C8-C7-C11	105.1
C7-C8-C9	101.4